Computed reaction energies (gas phase, 298.15 K, ±3 kJ/mol):

reaction: type, reaction enthalpy (kJ/mol)
CCc1cccc(CN)n1 + ClCl ⇌ CC(Cl)c1cccc(CN)n1 + Cl: chlorination of a saturated carbon, -125.2